Calculated conformers (isolated molecules, atoms numbered as in the SMILES, hydrogens last, machine-learned potential, ±0.1 kcal/mol)

**C#Cc1nnnc(N(C)c2cc(/C=N\c3ncn[nH]3)ccn2)c1N**

conformer	shape	ΔE (kcal/mol)
1	N6-C7-N8-C9 35°; C7-N8-C10-C11 -2°; C11-C12-C13-N14 -56°; C13-N14-C15-N16 -51°; C7-C23-N24-H35 -13°	0.00
2	N6-C7-N8-C9 28°; C7-N8-C10-C11 7°; C11-C12-C13-N14 -4°; C13-N14-C15-N16 3°; C7-C23-N24-H35 20°	0.83
3	N6-C7-N8-C9 27°; C7-N8-C10-C11 12°; C11-C12-C13-N14 -104°; C13-N14-C15-N16 30°; C7-C23-N24-H35 -30°	1.00
4	N6-C7-N8-C9 36°; C7-N8-C10-C11 166°; C11-C12-C13-N14 43°; C13-N14-C15-N16 31°; C7-C23-N24-H35 -39°; hydrogen bond N24-H···N22 2.10 Å	2.36
5	N6-C7-N8-C9 33°; C7-N8-C10-C11 -2°; C11-C12-C13-N14 14°; C13-N14-C15-N16 70°; C7-C23-N24-H35 163°	2.60

**C#Cc1nnnc(NC(F)F)c1N**

conformer	shape	ΔE (kcal/mol)
1	N6-C7-N8-C9 8°; C7-N8-C9-F10 80°; C7-C12-N13-H17 -172°	0.00
2	N6-C7-N8-C9 -133°; C7-N8-C9-F10 132°; C7-C12-N13-H17 28°	1.74
3	N6-C7-N8-C9 -119°; C7-N8-C9-F10 -164°; C7-C12-N13-H17 167°	1.87